Bonds broken and formed, computed (isolated molecules, 298.15 K, bond dissociation enthalpies in kJ/mol, machine-learned potential, ±3 kJ/mol)

CC(=O)OCOc1cccc(C#N)c1 + O → CC(=O)OCO + N#Cc1cccc(O)c1; broken C-O in CC(=O)OCOc1cccc(C#N)c1 300.1, O-H in O 496.4; formed C-O in CC(=O)OCO 421.3, O-H in N#Cc1cccc(O)c1 377.1; ΔH 796.5 - 798.4 = -1.9 kJ/mol